Conformers (calculated, isolated molecules, atoms numbered as in the SMILES, hydrogens last, ±0.1 kcal/mol)

C(=N/c1cccc2ccnnc12)/[C@H]1CC[C@H]2CCCCC[C@@H]2C1:

| conformer | shape | ΔE (kcal/mol) |
| --- | --- | --- |
| 1 | C1-N2-C3-C4 -113°; N2-C1-C13-C14 118°; C1 on C13 axial; C17 on C16 equatorial; C21 on C22 equatorial | 0.00 |
| 2 | C1-N2-C3-C4 -112°; N2-C1-C13-C14 120° | 0.84 |
| 3 | C1-N2-C3-C4 111°; N2-C1-C13-C14 146° | 1.87 |
| 4 | C1-N2-C3-C4 117°; N2-C1-C13-C14 124° | 1.92 |
| 5 | C1-N2-C3-C4 -117°; N2-C1-C13-C14 113° | 2.19 |

C(=N\c1cccc2cn[nH]c12)/C1CCCCC1:

| conformer | shape | ΔE (kcal/mol) |
| --- | --- | --- |
| 1 | C1-N2-C3-C4 -42°; N2-C1-C12-C13 -119°; C1 on C12 equatorial | 0.00 |
| 2 | C1-N2-C3-C4 42°; N2-C1-C12-C13 118°; C1 on C12 equatorial | 0.00 |
| 3 | C1-N2-C3-C4 -42°; N2-C1-C12-C13 -3°; C1 on C12 equatorial | 0.09 |
| 4 | C1-N2-C3-C4 -44°; N2-C1-C12-C13 -134°; C1 on C12 axial | 0.74 |
| 5 | C1-N2-C3-C4 -42°; N2-C1-C12-C13 10°; C1 on C12 axial | 0.74 |

C(=N/c1cccc2cnc(COc3c[nH]cn3)cc12)/c1ncno1:

| conformer | shape | ΔE (kcal/mol) |
| --- | --- | --- |
| 1 | C1-N2-C3-C4 -111°; N9-C10-C11-O12 178°; C10-C11-O12-C13 -78°; C11-O12-C13-C14 168°; N2-C1-C20-N21 7° | 0.00 |
| 2 | C1-N2-C3-C4 113°; N9-C10-C11-O12 173°; C10-C11-O12-C13 87°; C11-O12-C13-C14 169°; N2-C1-C20-N21 -6° | 0.23 |
| 3 | C1-N2-C3-C4 -112°; N9-C10-C11-O12 177°; C10-C11-O12-C13 -78°; C11-O12-C13-C14 0°; N2-C1-C20-N21 12° | 0.35 |
| 4 | C1-N2-C3-C4 -111°; N9-C10-C11-O12 86°; C10-C11-O12-C13 84°; C11-O12-C13-C14 -175°; N2-C1-C20-N21 -177° | 1.60 |
| 5 | C1-N2-C3-C4 -113°; N9-C10-C11-O12 -86°; C10-C11-O12-C13 -74°; C11-O12-C13-C14 154°; N2-C1-C20-N21 -171° | 3.34 |

C(=N\c1cccc2cnc(COc3c[nH]cn3)cc12)/c1ncno1:

| conformer | shape | ΔE (kcal/mol) |
| --- | --- | --- |
| 1 | C1-N2-C3-C4 -42°; N9-C10-C11-O12 -161°; C10-C11-O12-C13 -78°; C11-O12-C13-C14 155°; N2-C1-C20-N21 -178° | 0.00 |
| 2 | C1-N2-C3-C4 -132°; N9-C10-C11-O12 79°; C10-C11-O12-C13 74°; C11-O12-C13-C14 -167°; N2-C1-C20-N21 -178° | 0.55 |
| 3 | C1-N2-C3-C4 -127°; N9-C10-C11-O12 -174°; C10-C11-O12-C13 -79°; C11-O12-C13-C14 172°; N2-C1-C20-N21 9° | 0.60 |
| 4 | C1-N2-C3-C4 45°; N9-C10-C11-O12 -89°; C10-C11-O12-C13 -78°; C11-O12-C13-C14 161°; N2-C1-C20-N21 179° | 1.66 |
| 5 | C1-N2-C3-C4 43°; N9-C10-C11-O12 -76°; C10-C11-O12-C13 -73°; C11-O12-C13-C14 157°; N2-C1-C20-N21 180° | 1.70 |

C(=N/c1cccc2cnccc12)/n1cnnc1:

| conformer | shape | ΔE (kcal/mol) |
| --- | --- | --- |
| 1 | C1-N2-C3-C4 -96°; N2-C1-N13-C14 3° | 0.00 |
| 2 | C1-N2-C3-C4 84°; N2-C1-N13-C14 9° | 0.03 |

C(=N/c1cccc2cnccc12)/n1cnnn1:

| conformer | shape | ΔE (kcal/mol) |
| --- | --- | --- |
| 1 | C1-N2-C3-C4 95°; N2-C1-N13-C14 -1° | 0.00 |
| 2 | C1-N2-C3-C4 -91°; N2-C1-N13-C14 173° | 3.82 |